**Computed isomers (gas phase, 298.15 K)**

**C18H26N2O3S (±0.015 eV)**

| isomer | enthalpy above the lowest of these (eV) |
| --- | --- |
| COC[C@](C)(C(=O)Oc1ccnnc1)[C@@]1(C)C[C@H]2CCCC[C@@H]2S1 | 0.000 |
| COC[C@](C)(C(=O)Oc1ccnnc1)[C@]1(C)C[C@@H]2CCCC[C@@H]2S1 | 0.233 |
| COC[C@](C)(C(=O)Oc1ccnnc1)[C@]1(C)C[C@@H]2CCCC[C@H]2S1 | 0.078 |
| COC[C@](C)(C(=O)Oc1ccnnc1)[C@]1(C)C[C@H]2CCCC[C@@H]2S1 | 0.057 |

**C8H15FOS (±0.009 eV)**

| isomer | enthalpy above the lowest of these (eV) |
| --- | --- |
| OCCCS[C@H]1CC[C@@H](F)C1 | 0.000 |
| OCCCS[C@H]1CC[C@H](F)C1 | 0.022 |

**C7H13BrO (±0.008 eV)**

| isomer | enthalpy above the lowest of these (eV) |
| --- | --- |
| CO[C@H]1CCCC[C@H]1Br | 0.006 |
| CO[C@H]1CCCC[C@@H]1Br | 0.000 |

**C6H10O3S (±0.009 eV)**

| isomer | enthalpy above the lowest of these (eV) |
| --- | --- |
| COCOC(=O)/C=C\SC | 0.000 |
| COCOC(=O)/C=C/SC | 0.020 |

**C15H13N5O3S (±0.04 eV)**

| isomer | enthalpy above the lowest of these (eV) |
| --- | --- |
| C=CCCOc1c(C(C)=O)cnnc1C(=O)N(C#N)c1cscn1 | 1.200 |
| COc1scc2ncc(C(=O)c3cncnc3[C@H](C=O)CN)nc12 | 0.000 |

**C10H19NO4 (±0.011 eV)**

| isomer | enthalpy above the lowest of these (eV) |
| --- | --- |
| CC[C@H]1CN[C@H](C(=O)OC)C[C@H]1OCO | 0.000 |
| CC[C@H]1CN[C@H](C(=O)OC)C[C@@H]1OCO | 0.006 |
| CC[C@H]1CN[C@@H](C(=O)OC)C[C@H]1OCO | 0.106 |

**C8H7N5O2S2 (±0.03 eV)**

| isomer | enthalpy above the lowest of these (eV) |
| --- | --- |
| O=S(=O)(Nc1cccnn1)c1cncc(S)n1 | 0.264 |
| O=S(=O)(c1c[nH]cn1)[C@H]1Cc2nncnc2S1 | 0.000 |
| O=S(=O)(c1cc2c(nn1)CCS2)c1cn[nH]n1 | 1.083 |

**C4H7BrO2 (±0.007 eV)**

| isomer | enthalpy above the lowest of these (eV) |
| --- | --- |
| COC/C(O)=C\Br | 0.100 |
| COC/C(O)=C/Br | 0.000 |